## Reaction enthalpies from bond strengths, calculated (gas phase, 298.15 K, bond dissociation enthalpies in kcal/mol, from a machine-learned potential, ±0.5 kcal/mol)

C=CCCC(C)C=O + ClCl -> C=CCCC(Cl)C=O + CCl; broken C-C in C=CCCC(C)C=O 79.8, Cl-Cl in ClCl 57.8; formed C-Cl in C=CCCC(Cl)C=O 74.4, C-Cl in CCl 83.6; ΔH 137.6 - 158.0 = -20.4 kcal/mol

C=CCCC(C)CC + C -> CCC(C)C + C=CCC; broken C-C in C=CCCC(C)CC 87.1, C-H in C 104.7; formed C-C in CCC(C)C 87.9, C-H in C=CCC 101.6; ΔH 191.8 - 189.5 = 2.3 kcal/mol

C=CCCC(C)N + S -> CC(N)S + C=CCC; broken C-C in C=CCCC(C)N 82.9, S-H in S 90.9; formed C-S in CC(N)S 69.3, C-H in C=CCC 101.6; ΔH 173.8 - 170.9 = 2.9 kcal/mol

C=CCCC(C)O + CCl -> CC + C=CCCC(O)Cl; broken C-C in C=CCCC(C)O 86.5, C-Cl in CCl 83.6; formed C-C in CC 90.0, C-Cl in C=CCCC(O)Cl 84.3; ΔH 170.1 - 174.3 = -4.2 kcal/mol

C=CCCC(C)OS(=O)(=O)O + N -> C=CCCC(C)N + O=S(=O)(O)O; broken C-O in C=CCCC(C)OS(=O)(=O)O 92.8, N-H in N 107.2; formed C-N in C=CCCC(C)N 86.2, O-H in O=S(=O)(O)O 109.7; ΔH 200.0 - 195.9 = 4.1 kcal/mol